## Computed electron affinities of radicals (gas phase, 298.15 K, ±0.5 kcal/mol)

radical	anion	electron affinity (kcal/mol)
CN(CF)C(=O)[CH]Br	CN(CF)C(=O)[CH-]Br	50.7